Deprotonation enthalpies, calculated (isolated molecules, 298.15 K, machine-learned potential, ±0.02 eV)

CS(=O)(=O)CCCBr

ion formed: atom | deprotonation enthalpy (eV)
CS(=O)(=O)[CH-]CCBr: C | 15.543
[CH2-]S(=O)(=O)CCCBr: C | 15.662

N#CC1CN(F)CCO1

N#C[C-]1CN(F)CCO1: C | 15.666

CSc1cc(C#N)ccc1CN

CSc1cc(C#N)ccc1C[NH-]: N | 16.221

NC(C(=O)NCF)[N+](=O)[O-]

N[C-](C(=O)NCF)[N+](=O)[O-]: C | 14.186
NC(C(=O)[N-]CF)[N+](=O)[O-]: N | 14.626